# Reaction enthalpies from bond strengths, computed (isolated molecules, 298.15 K, bond dissociation enthalpies in kJ/mol, from a machine-learned potential, ±2 kJ/mol)

CC(Br)CC(C)(C)C + N -> CC(Br)CC(C)(C)N + C; broken C-C in CC(Br)CC(C)(C)C 354, N-H in N 449; formed C-N in CC(Br)CC(C)(C)N 352, C-H in C 438; ΔH 803 - 790 = 13 kJ/mol